# Effects of one substituent, computed (isolated molecules, 298.15 K, ±0.6 kcal/mol)

## Bond dissociation enthalpy

substituent: molecule, product, bond dissociation enthalpy (kcal/mol)
4-chlorophenyl: CSCC(N)c1ccc(Cl)cc1, CSC[C](N)c1ccc(Cl)cc1 + [H], 80.5
2-oxopropyl: CSCC(N)CC(C)=O, CSC[C](N)CC(C)=O + [H], 89.9
allyl: C=CCC(N)CSC, C=CC[C](N)CSC + [H], 89.9
propynyl: CC#CC(N)CSC, CC#C[C](N)CSC + [H], 78.8
hydroxy: CSCC(N)O, CSC[C](N)O + [H], 92.5
H: CSCCN, CSC[CH]N + [H], 90.1
hydroxymethyl: CSCC(N)CO, CSC[C](N)CO + [H], 90.3
methylsulfonyl: CSCC(N)S(C)(=O)=O, CSC[C](N)S(C)(=O)=O + [H], 86.3

## Exchange of bromine for amino with N

substituent: molecule, product, reaction enthalpy (kcal/mol)
chloro: CC(=O)CC(Br)CCCl, CC(=O)CC(N)CCCl + Br, 4.2
2-thienyl: CC(=O)CC(Br)CCc1cccs1, CC(=O)CC(N)CCc1cccs1 + Br, 3.5
cyclopropyl: CC(=O)CC(Br)CCC1CC1, CC(=O)CC(N)CCC1CC1 + Br, 4.8
hydroxymethyl: CC(=O)CC(Br)CCCO, CC(=O)CC(N)CCCO + Br, 0.6
H: CCC(Br)CC(C)=O, CCC(N)CC(C)=O + Br, 4.1
carboxymethyl: CC(=O)CC(Br)CCCC(=O)O, CC(=O)CC(N)CCCC(=O)O + Br, 4.1
propargyl: C#CCCCC(Br)CC(C)=O, C#CCCCC(N)CC(C)=O + Br, 4.8